Geometry (calculated, isolated molecules, Å, at the energy minimum)

COCC(Cc1ccc(N)cc1)(OC)OC, C12H19NO3

35
COCC(Cc1ccc(N)cc1)(OC)OC
C -0.3525 0.5291 -1.3991
C -0.3203 0.3482 2.1063
H 0.2472 0.7973 -3.9121
H -1.9202 -0.4392 -3.2820
H -1.2806 -2.0925 -3.1376
C 1.0954 0.7595 -0.9926
N 0.4890 -2.5784 4.2172
H -1.3254 1.6491 0.1013
H -2.2973 0.3400 -0.5374
O 1.2032 2.0304 -0.4009
C -0.0460 1.7332 -3.4335
C -0.9825 -1.6346 0.9574
H 0.4907 -2.1025 5.1043
H 1.7457 0.6746 -1.8693
C -0.8731 -0.2438 0.9713
H 2.6857 1.4882 0.9381
H -0.6595 2.3109 -4.1188
C -0.5535 -2.4045 2.0299
H 0.5363 0.0748 4.0549
H 1.3771 -0.0279 -0.2871
H 2.5009 3.2233 0.5847
O -0.3086 -0.7469 -2.0061
C 0.1112 -0.4118 3.1860
O -0.8434 1.5001 -2.2864
H 0.8453 2.3093 -3.1811
H 0.0473 -3.4794 4.2961
H -1.3986 -2.1319 0.0923
C 0.0001 -1.8017 3.1602
H 3.2628 2.1494 -0.6090
C -1.5200 -1.1834 -2.5939
C 2.4828 2.2256 0.1553
H -0.2195 1.4255 2.1410
C -1.2960 0.6029 -0.1955
H -2.2802 -1.4102 -1.8438
H -0.6434 -3.4827 1.9903

Rotational constants (GHz): 0.881, 0.338, 0.272

NNCC(=O)N[C@H]1CC[C@@H](CC(=O)c2nnn(C(=O)O)n2)CS1, C11H17N7O4S

40
NNCC(=O)N[C@H]1CC[C@@H](CC(=O)c2nnn(C(=O)O)n2)CS1
H 1.3701 4.2028 0.5527
O -0.0195 -6.4282 -3.6315
N 0.2112 -5.4267 -1.6304
H 0.9829 0.5087 1.8579
C -0.4969 4.9738 0.7733
H 1.3431 6.5736 1.2120
N 1.5709 5.7432 1.7519
H 1.9170 -2.1120 0.8854
C -0.2327 0.1535 -0.6128
N 0.0996 -5.3453 -0.2961
N 0.8190 4.6229 1.2894
C 1.5933 -1.4528 0.0784
H 0.5287 -1.0483 2.5474
N 0.7440 -4.3525 -2.1995
N -0.9470 2.6132 1.0652
O -0.6806 -7.5384 -1.7751
C -1.6267 0.7083 -0.3511
H -0.3213 -7.2396 -4.0589
H -0.4728 5.5982 -0.1257
C 0.9621 -3.5869 -1.1468
H -1.0247 5.5330 1.5478
H -2.8033 1.6909 1.1458
H -0.2158 2.6967 1.7541
H 1.2940 5.9192 2.7077
H -2.3627 -0.0971 -0.3844
C 1.5783 -2.2254 -1.2107
O -2.3197 3.8254 -0.2739
H -0.5223 -1.7110 0.4236
N 0.5702 -4.1840 0.0185
H -1.8926 1.4334 -1.1207
S -1.3661 0.3139 2.3767
C 0.2424 -0.2940 1.8140
H -0.2033 -0.2744 -1.6161
H 0.4949 0.9716 -0.6079
O 2.0022 -1.8032 -2.2605
H 2.3088 -0.6387 -0.0354
C -0.2205 -6.5956 -2.3323
C -1.3459 3.7535 0.4564
C 0.2012 -0.8903 0.4135
C -1.7597 1.4086 0.9980

Rotational constants (GHz): 0.571, 0.082, 0.080

CS(=O)(=O)C[C@H](F)Cc1ccccc1, C10H13FO2S

27
CS(=O)(=O)C[C@H](F)Cc1ccccc1
C 3.7520 -0.8449 0.3655
H -3.6132 1.3460 -1.2389
H -3.9327 1.9537 0.4184
C -1.1966 -0.3965 -0.5020
H 4.8099 -0.6404 0.4449
H 3.7632 -0.9249 -1.7807
O -1.0567 2.4392 -1.5265
H -0.1601 0.9805 0.7799
H -0.6613 -2.4367 -0.6639
H -0.8956 -1.8975 0.9956
H 1.0074 -1.2969 2.3008
H 1.3537 -1.3979 -1.9626
H -0.7777 -0.0859 -1.4594
S -1.7031 2.3153 -0.2513
F -2.5278 -0.7551 -0.7363
C 1.8037 -1.2692 -0.9864
O -1.5137 3.3182 0.7552
C -3.4368 2.1463 -0.5286
H -1.7929 0.5691 1.3414
C 3.1638 -1.0055 -0.8852
H -3.7529 3.1054 -0.9323
C -0.4682 -1.6192 0.0313
H 3.4234 -0.8317 2.4860
C 2.9729 -0.9510 1.5111
C 1.6102 -1.2131 1.4054
C 1.0114 -1.3750 0.1577
C -1.1822 0.7677 0.4609

Rotational constants (GHz): 1.108, 0.334, 0.301

OCCCOc1ccccc1, C9H12O2

23
OCCCOc1ccccc1
H 0.6579 1.5962 -3.6088
C 1.0721 -1.6161 -2.6363
C 0.4495 -0.2271 -0.7735
C -0.1642 1.0657 1.1374
H -1.0686 1.4435 0.6504
H -0.6658 1.8312 3.0425
H -2.4188 0.1484 2.3238
O 0.1876 -0.1911 0.5658
H 0.5054 0.5149 3.0992
O -1.1696 -1.4706 2.6745
H 1.2565 -0.6175 -4.5341
H 1.3314 -2.5896 -3.0272
H -1.8065 -0.0670 3.9623
H -0.7402 -1.4949 1.8149
H 0.1437 1.8594 -1.2261
C 0.6945 0.7300 -2.9633
C -0.4097 0.8587 2.6157
C 1.0297 -0.5100 -3.4838
H 0.6447 1.7815 0.9719
H 0.8172 -2.3264 -0.6187
C 0.7844 -1.4795 -1.2890
C -1.5328 -0.1240 2.9105
C 0.4014 0.8843 -1.6082

Rotational constants (GHz): 2.853, 0.553, 0.481

CN(C)[C@H]1CCCCCCN1, C9H20N2

31
CN(C)[C@H]1CCCCCCN1
H 1.3030 0.7236 0.4682
H 2.2771 -2.5184 0.8462
H 1.8706 -0.1158 -1.9043
H 2.3421 -3.4806 -0.6338
H -0.4929 -1.7267 0.3486
H -1.2722 -0.0333 1.8399
C 0.6878 -0.0503 0.9295
H -2.2644 -0.3483 0.0921
C -0.3775 0.5908 1.8311
H -0.0162 0.5899 2.8608
C 0.1495 -0.9877 -0.1575
H 2.9553 -0.6022 -0.5821
C -1.9449 0.1380 -0.8341
H 0.8663 -3.4694 0.3363
C 1.6920 -2.8563 -0.0219
N -0.5978 -0.3011 -1.2058
H -1.0725 3.4339 -0.0984
H -0.6539 -0.9660 -1.9648
H 1.3548 -0.6520 1.5507
C -0.7347 2.0386 1.4745
H 0.0674 2.6815 1.8464
H -0.0067 2.1262 -0.5506
H -3.0216 1.8867 -0.2077
H -2.6413 -0.1980 -1.6038
C 2.2749 -0.9681 -1.3636
H -1.6345 2.3260 2.0257
H -2.1490 2.0727 -1.7179
C -2.0771 1.6574 -0.7104
N 1.1831 -1.7697 -0.8334
H 2.8565 -1.5776 -2.0545
C -0.9231 2.3561 -0.0053

Rotational constants (GHz): 1.839, 0.719, 0.631

C/N=C(/CS)C(C)=O, C5H9NOS

17
C/N=C(/CS)C(C)=O
H 2.0436 1.8070 1.0998
C 1.9922 0.0404 -0.4721
N -0.1342 0.7598 -1.2961
C 0.4969 -0.0238 -0.5203
C -1.5819 0.6675 -1.3936
H -0.2095 -0.3634 2.3338
H -2.0216 -0.2126 -0.9188
H 2.3558 0.6981 -1.2553
S 2.5902 0.5868 1.1564
H -1.5309 0.2316 1.3394
C -0.9261 -0.6456 1.5602
C -0.1351 -1.0892 0.3632
H 2.4082 -0.9580 -0.6041
H -1.5442 -1.4638 1.9189
H -2.0220 1.5667 -0.9625
O 0.0642 -2.2548 0.0999
H -1.8454 0.6532 -2.4488

Rotational constants (GHz): 2.161, 1.238, 1.009